## Tautomers (computed, gas phase, 298.15 K, ±0.016 to 0.04 eV)

| tautomer A | tautomer B | ΔH (A to B) (eV) | ΔG (A to B) (eV) |
| --- | --- | --- | --- |
| C=C(O)CCC(CCO)C(C)(C)C | CC(=O)CCC(CCO)C(C)(C)C | -0.408 | -0.481 |
| CC(O)=CCC(CCO)C(C)(C)C | CC(=O)CCC(CCO)C(C)(C)C | -0.323 | -0.383 |
| C=C1N=C(Cl)c2cc(C(F)(F)F)ccc2N1 | Cc1nc(Cl)c2cc(C(F)(F)F)ccc2n1 | -0.735 | -0.748 |
| C=C1N=c2ccc(C(F)(F)F)cc2=C(Cl)N1 | Cc1nc(Cl)c2cc(C(F)(F)F)ccc2n1 | -1.460 | -1.469 |
| C=C(O)CCC(=NCC=C(O)O)OC | COC(CCC(C)=O)=NCCC(=O)O | -1.503 | -1.461 |
| COC(CC=C(C)O)=NCCC(=O)O | COC(CCC(C)=O)=NCCC(=O)O | -0.523 | -0.469 |
| COC(CC=C(C)O)=NCC=C(O)O | COC(CCC(C)=O)=NCCC(=O)O | -1.456 | -1.408 |
| C=C(O)CCC(=NCCC(=O)O)OC | COC(CCC(C)=O)=NCCC(=O)O | -0.417 | -0.431 |
| C(=C1N=c2cccnc2=CN1)c1ccc2ccccc2c1 | c1ccc2cc(Cc3ncc4ncccc4n3)ccc2c1 | -1.126 | -1.117 |
| C1=NC(=Cc2ccc3ccccc3c2)Nc2cccnc21 | c1ccc2cc(Cc3ncc4ncccc4n3)ccc2c1 | -0.547 | -0.536 |
| O=P(O)(O)OC(O)=C=[N+]([O-])O | O=C(C[N+](=O)[O-])OP(=O)(O)O | -2.255 | -2.291 |
| O=C(C=[N+]([O-])O)OP(=O)(O)O | O=C(C[N+](=O)[O-])OP(=O)(O)O | -0.374 | -0.390 |
| O=[N+]([O-])C=C(O)OP(=O)(O)O | O=C(C[N+](=O)[O-])OP(=O)(O)O | -0.424 | -0.470 |
| COC(O)=C1CC(C2CC2)OC1=O | COC(=O)C1CC(C2CC2)OC1=O | -0.461 | -0.482 |
| COC(=O)C1=C(O)OC(C2CC2)C1 | COC(=O)C1CC(C2CC2)OC1=O | -0.397 | -0.414 |
| NCC1=NC(=O)CS1 | NCc1nc(O)cs1 | 0.081 | 0.100 |
| OCN1CCC=C1O | O=C1CCCN1CO | -1.205 | -1.236 |